Computed vibrations (isolated molecules, harmonic)

CCO[SiH2][S@@](C)=O, C3H10O2SSi:

Harmonic vibrations (cm^-1): 19, 53, 94, 140, 152, 195, 212, 261, 285, 336, 394, 449, 580, 679, 728, 784, 816, 868, 937, 946, 971, 992, 1031, 1128, 1130, 1188, 1323, 1328, 1406, 1435, 1452, 1479, 1492, 1508, 1537, 2263, 2280, 3036, 3039, 3048, 3103, 3129, 3137, 3143, 3153
Zero-point energy: 345 kJ/mol
Entropy at 298.15 K (vibrations below 60 cm^-1 counted as 60): 420.9 J/(mol K)
Rotational constants (GHz): 2.814, 1.063, 0.981

CC[SiH2]OC, C3H10OSi:

Harmonic vibrations (cm^-1): 67, 76, 102, 137, 216, 219, 327, 587, 642, 730, 750, 791, 902, 985, 987, 1008, 1052, 1137, 1190, 1222, 1268, 1281, 1418, 1453, 1490, 1512, 1513, 1516, 1516, 2206, 2217, 3014, 3028, 3038, 3072, 3077, 3108, 3120, 3127
Zero-point energy: 330 kJ/mol
Entropy at 298.15 K (vibrations below 60 cm^-1 counted as 60): 369.3 J/(mol K)
Rotational constants (GHz): 8.129, 2.098, 1.823

CC[SiH2]OCC#N, C4H9NOSi:

Harmonic vibrations (cm^-1): 32, 61, 101, 142, 202, 215, 242, 332, 340, 562, 583, 638, 730, 771, 783, 893, 910, 963, 986, 1001, 1037, 1052, 1164, 1265, 1281, 1304, 1404, 1422, 1451, 1502, 1508, 1517, 2221, 2277, 2292, 3023, 3032, 3039, 3073, 3107, 3111, 3121
Zero-point energy: 327 kJ/mol
Entropy at 298.15 K (vibrations below 60 cm^-1 counted as 60): 398.0 J/(mol K)
Rotational constants (GHz): 2.656, 1.750, 1.204

CC[SiH2]OCC1CC1, C6H14OSi:

Harmonic vibrations (cm^-1): 43, 52, 75, 102, 150, 196, 220, 247, 320, 353, 466, 522, 691, 735, 776, 791, 802, 822, 851, 904, 921, 958, 971, 982, 993, 1034, 1039, 1054, 1082, 1138, 1141, 1203, 1208, 1225, 1262, 1269, 1310, 1381, 1417, 1440, 1460, 1474, 1510, 1511, 1516, 1521, 2199, 2247, 2999, 3032, 3038, 3082, 3082, 3105, 3108, 3138, 3147, 3171, 3227, 3241
Zero-point energy: 496 kJ/mol
Entropy at 298.15 K (vibrations below 60 cm^-1 counted as 60): 425.4 J/(mol K)
Rotational constants (GHz): 2.756, 0.967, 0.777

CC[SiH2]OCCc1ccccc1, C10H16OSi:

Harmonic vibrations (cm^-1): 31, 57, 65, 72, 112, 150, 161, 215, 236, 281, 310, 356, 411, 422, 492, 571, 586, 628, 637, 710, 716, 751, 764, 782, 791, 860, 897, 910, 949, 965, 984, 987, 989, 1003, 1005, 1020, 1050, 1051, 1054, 1112, 1165, 1173, 1200, 1229, 1234, 1264, 1279, 1295, 1332, 1356, 1385, 1414, 1419, 1452, 1477, 1491, 1508, 1513, 1520, 1534, 1632, 1654, 2211, 2233, 3012, 3018, 3032, 3036, 3071, 3075, 3096, 3103, 3111, 3168, 3174, 3187, 3196, 3208
Zero-point energy: 620 kJ/mol
Entropy at 298.15 K (vibrations below 60 cm^-1 counted as 60): 477.0 J/(mol K)
Rotational constants (GHz): 1.041, 0.695, 0.540

CC[SiH2]OCCl, C3H9ClOSi:

Harmonic vibrations (cm^-1): 36, 63, 108, 155, 210, 229, 302, 416, 576, 638, 695, 731, 771, 784, 895, 964, 985, 1003, 1015, 1052, 1178, 1266, 1281, 1286, 1369, 1419, 1451, 1510, 1517, 1521, 2227, 2271, 3025, 3038, 3071, 3082, 3110, 3120, 3162
Zero-point energy: 308 kJ/mol
Entropy at 298.15 K (vibrations below 60 cm^-1 counted as 60): 387.4 J/(mol K)
Rotational constants (GHz): 3.001, 1.530, 1.169